**Tautomers (computed, gas phase, 298.15 K, ±0.6 kcal/mol)**

tautomer A: tautomer B, ΔH (A to B) (kcal/mol), ΔG (A to B) (kcal/mol)
- C=C(O)Oc1ccc2cc(C#N)oc2c1: CC(=O)Oc1ccc2cc(C#N)oc2c1, -24.6, -25.0
- CCc1cccc(NC=C(O)OC)c1: CCc1cccc(NCC(=O)OC)c1, -27.8, -27.4
- CCc1cccc(N=CC(O)OC)c1: CCc1cccc(NCC(=O)OC)c1, -21.5, -21.6
- C=Cc1cccc(CCOC(=C)O)c1: C=Cc1cccc(CCOC(C)=O)c1, -25.9, -26.3
- C=C(O)c1cccc(NC(O)=CCl)c1: CC(=O)c1cccc(NC(=O)CCl)c1, -35.4, -35.9
- C=C(O)c1cccc(N=C(O)CCl)c1: CC(=O)c1cccc(NC(=O)CCl)c1, -25.8, -26.5
- CC(=O)c1cccc(NC(O)=CCl)c1: CC(=O)c1cccc(NC(=O)CCl)c1, -23.1, -23.3
- CC(=O)c1cccc(N=C(O)CCl)c1: CC(=O)c1cccc(NC(=O)CCl)c1, -13.1, -13.6
- C=C(O)OC1CC(CO)=C(O)O1: CC(=O)OC1CC(CO)C(=O)O1, -49.0, -49.0
- CC(=O)OC1CC(CO)=C(O)O1: CC(=O)OC1CC(CO)C(=O)O1, -24.1, -23.3
- C=C(O)OC1CC(CO)C(=O)O1: CC(=O)OC1CC(CO)C(=O)O1, -25.3, -26.0
- CC(C)c1cccc(C(O)=NCS)c1: CC(C)c1cccc(C(=O)NCS)c1, -13.0, -13.2
- C=C(O)OC=CB(O)O: CC(=O)OC=CB(O)O, -26.6, -26.6
- NNC(O)=NC(N)=O: NNC(=O)NC(N)=O, -7.7, -7.2
- NNC(=O)N=C(N)O: NNC(=O)NC(N)=O, -6.9, -6.8
- N=C(O)N=C(O)NN: NNC(=O)NC(N)=O, -20.8, -21.4
- NN=C(O)NC(N)=O: NNC(=O)NC(N)=O, -11.3, -11.7